**Electron affinities of radicals (calculated, isolated molecules, 298.15 K, machine-learned potential, ±0.5 kcal/mol)**

radical,anion,electron affinity (kcal/mol)
FC(F)(F)C1=N[N]C(Br)=C1,FC(F)(F)c1cc(Br)[n-]n1,90.6